## Computed electron affinities of radicals (gas phase, 298.15 K, ±0.6 kcal/mol)

radical: anion, electron affinity (kcal/mol)
CC1[CH]C(=O)N(Br)C1: CC1[CH-]C(=O)N(Br)C1, 47.4
[NH]C(CO)C(=O)OCCc1ccccc1: [NH-]C(CO)C(=O)OCCc1ccccc1, 40.0
NC(C[O])C(=O)OCCc1ccccc1: NC(C[O-])C(=O)OCCc1ccccc1, 61.0
[C]#Cc1cccnc1C=C: [C-]#Cc1cccnc1C=C, 79.2
CC(C)(C)C1CCC[C](S(C)(=O)=O)N1: CC(C)(C)C1CCC[C-](S(C)(=O)=O)N1, 28.9
[CH2]S(=O)(=O)C1CCCC(C(C)(C)C)N1: [CH2-]S(=O)(=O)C1CCCC(C(C)(C)C)N1, 54.8